Geometry and vibrations (calculated, isolated molecules, Å, at the energy minimum)

**NS(=O)(=O)c1nc(C(=O)C2CCCCC2)cs1, C10H14N2O3S2**

31
NS(=O)(=O)c1nc(C(=O)C2CCCCC2)cs1 C10H14N2O3S2
H -2.01 0.01 -1.51
C 0.68 0.06 -1.61
H 0.51 2.79 -1.35
H -1.54 4.05 -0.71
H -3.22 2.28 -1.09
H 3.53 -1.77 2.92
O 0.85 0.32 -2.78
C -1.55 0.12 -0.53
C -2.48 0.90 0.39
C -2.70 2.32 -0.13
N 1.26 -1.44 0.31
C 2.03 -2.06 -1.78
O 0.71 -3.53 2.61
N 2.59 -2.05 3.13
O 3.05 -4.23 2.08
H 1.94 -1.29 3.23
C -0.21 0.86 -0.70
C 1.33 -1.16 -1.03
S 2.64 -3.31 -0.80
C -1.37 3.05 -0.31
H -0.90 3.18 0.67
H 2.20 -2.03 -2.85
S 2.03 -3.24 2.18
H -3.44 0.38 0.47
H -1.37 -0.88 -0.13
H -3.35 2.88 0.56
C -0.44 2.27 -1.23
H -0.88 2.20 -2.23
C 1.91 -2.54 0.56
H 0.27 0.91 0.28
H -2.05 0.94 1.39

Harmonic vibrations (cm^-1): 20, 35, 42, 52, 97, 113, 145, 179, 212, 238, 263, 273, 287, 297, 312, 360, 381, 430, 439, 460, 491, 504, 542, 556, 570, 633, 642, 701, 735, 770, 801, 807, 825, 857, 884, 893, 906, 910, 933, 943, 1021, 1053, 1066, 1074, 1086, 1095, 1100, 1123, 1159, 1190, 1216, 1219, 1273, 1290, 1302, 1326, 1332, 1349, 1368, 1376, 1389, 1391, 1413, 1440, 1466, 1487, 1491, 1493, 1498, 1511, 1520, 1594, 1744, 3017, 3019, 3023, 3026, 3037, 3044, 3078, 3078, 3082, 3087, 3092, 3261, 3535, 3654
Zero-point energy: 640 kJ/mol
Entropy at 298.15 K (vibrations below 60 cm^-1 counted as 60): 540.8 J/(mol K)
Rotational constants (GHz): 0.689, 0.214, 0.178

**NS(=O)(=O)c1nc(/C=N/c2ccc(/C=N/O)o2)cs1, C9H8N4O4S2**

27
NS(=O)(=O)c1nc(/C=N/c2ccc(/C=N/O)o2)cs1 C9H8N4O4S2
N -1.26 1.14 -0.10
H -4.01 -3.27 -2.30
O 5.09 2.63 2.60
C 0.97 1.53 0.62
C -3.55 0.60 -0.86
N 4.74 0.19 2.49
C -0.07 0.68 0.07
H -5.12 -0.76 -1.71
O -1.94 -0.96 -0.98
H 0.21 -0.34 -0.18
C -2.23 0.33 -0.62
C 3.01 1.91 1.32
S 2.31 3.46 1.58
S 4.71 1.60 1.69
H 4.29 0.24 3.39
C -3.09 -1.50 -1.45
N 2.22 1.00 0.83
O 5.38 1.39 0.46
N -2.01 -3.57 -1.89
C -4.10 -0.59 -1.40
H -4.03 1.54 -0.66
H 4.44 -0.59 1.92
C -3.08 -2.86 -1.92
C 0.84 2.86 0.96
O -2.27 -4.84 -2.40
H -0.04 3.46 0.87
H -1.41 -5.27 -2.34

Harmonic vibrations (cm^-1): 16, 28, 34, 53, 88, 101, 111, 144, 151, 174, 190, 248, 277, 282, 297, 332, 362, 400, 405, 419, 422, 454, 463, 505, 544, 573, 581, 620, 651, 668, 674, 706, 729, 780, 795, 805, 837, 868, 894, 897, 947, 975, 979, 996, 1002, 1012, 1032, 1090, 1100, 1176, 1217, 1218, 1255, 1280, 1303, 1308, 1390, 1415, 1432, 1438, 1465, 1524, 1567, 1596, 1621, 1640, 1677, 3121, 3145, 3261, 3262, 3279, 3533, 3650, 3838
Zero-point energy: 474 kJ/mol
Entropy at 298.15 K (vibrations below 60 cm^-1 counted as 60): 572.7 J/(mol K)
Rotational constants (GHz): 0.636, 0.113, 0.098

**NS(=O)(=O)c1nc(/C=N/c2ccc(/C=N\O)o2)cs1, C9H8N4O4S2**

27
NS(=O)(=O)c1nc(/C=N/c2ccc(/C=N\O)o2)cs1 C9H8N4O4S2
O 1.86 0.72 0.97
H 3.49 -2.07 0.44
N 4.26 2.97 2.42
S -5.18 -0.53 -1.64
C 3.96 -0.03 1.28
C 3.23 2.38 1.94
C 3.12 1.04 1.43
H 2.34 2.99 1.93
C -1.46 -1.15 -0.66
H -4.57 1.60 -1.69
O 5.38 2.14 2.41
O -5.80 -0.32 -0.37
C -0.28 -0.52 -0.10
N 0.81 -1.18 0.01
C -3.55 -1.14 -1.34
N -2.61 -0.41 -0.81
H 4.99 -0.05 1.56
C -1.56 -2.45 -1.09
H -4.56 0.89 -3.23
H 6.06 2.70 2.79
C 1.92 -0.57 0.54
C 3.18 -1.07 0.71
H -0.79 -3.20 -1.07
H -0.39 0.52 0.22
S -3.12 -2.76 -1.70
N -4.99 0.92 -2.32
O -5.73 -1.41 -2.62

Harmonic vibrations (cm^-1): 20, 29, 37, 40, 69, 109, 118, 158, 159, 176, 179, 252, 277, 291, 297, 326, 365, 372, 421, 436, 458, 503, 521, 542, 571, 577, 581, 625, 655, 670, 677, 706, 730, 796, 806, 818, 839, 886, 895, 897, 904, 938, 977, 991, 996, 1002, 1040, 1089, 1099, 1176, 1214, 1218, 1239, 1266, 1306, 1332, 1376, 1393, 1418, 1438, 1464, 1520, 1555, 1596, 1628, 1643, 1683, 3119, 3201, 3261, 3274, 3305, 3534, 3652, 3839
Zero-point energy: 476 kJ/mol
Entropy at 298.15 K (vibrations below 60 cm^-1 counted as 60): 569.4 J/(mol K)
Rotational constants (GHz): 0.912, 0.099, 0.091

**NS(=O)(=O)c1nc(CCCc2ccccc2)nnc1O, C12H14N4O3S**

34
NS(=O)(=O)c1nc(CCCc2ccccc2)nnc1O C12H14N4O3S
C 0.43 0.16 -2.28
C 1.10 1.37 -2.14
C 1.71 -0.76 -0.47
C 2.06 1.53 -1.15
N 0.71 -0.90 2.74
C -1.67 -2.36 0.38
C -0.03 -2.22 -1.60
O 0.19 3.27 1.86
O -2.23 2.77 2.13
C -1.49 -2.16 -1.12
N -1.27 -0.04 1.03
H -2.03 2.26 -0.42
H -0.02 -2.49 -2.66
H -1.31 -3.34 0.69
S -0.99 2.54 1.49
H 3.12 0.56 0.46
H 2.58 2.47 -1.04
H 1.96 -1.59 0.18
H -0.38 2.50 -0.64
C -0.95 -1.34 1.21
C 0.49 0.40 2.57
N -1.20 2.73 -0.09
H 0.50 -3.02 -1.07
H -2.74 -2.30 0.62
C -0.55 0.82 1.72
H -0.32 0.04 -3.05
O 1.29 1.22 3.24
H -2.06 -2.95 -1.62
H 0.88 2.18 -2.82
H 1.10 2.13 2.96
H -1.93 -1.21 -1.43
C 2.37 0.46 -0.31
N -0.02 -1.77 2.05
C 0.72 -0.93 -1.44

Harmonic vibrations (cm^-1): 25, 36, 50, 70, 83, 98, 116, 153, 171, 211, 253, 271, 292, 301, 338, 355, 367, 384, 418, 450, 452, 472, 493, 505, 533, 556, 566, 609, 627, 666, 678, 688, 716, 721, 758, 770, 796, 816, 867, 872, 890, 907, 930, 945, 989, 997, 1012, 1017, 1040, 1048, 1066, 1088, 1110, 1116, 1150, 1168, 1175, 1198, 1200, 1223, 1241, 1256, 1281, 1333, 1336, 1358, 1370, 1384, 1389, 1416, 1428, 1468, 1482, 1486, 1494, 1496, 1531, 1573, 1589, 1601, 1627, 1650, 3037, 3042, 3054, 3085, 3088, 3117, 3162, 3177, 3181, 3192, 3204, 3482, 3599, 3609
Zero-point energy: 692 kJ/mol
Entropy at 298.15 K (vibrations below 60 cm^-1 counted as 60): 559.9 J/(mol K)
Rotational constants (GHz): 0.452, 0.315, 0.274